Reaction thermochemistry, computed (isolated molecules, 298.15 K, ±0.5 to 1.1 kcal/mol)

reaction: type; ΔH (kcal/mol)
FC(F)C1CCCNC1 + C → CC1CCCNC1 + FCF: exchange of groups with methane; 9.3
FC(F)C1CCCNC1 + ClCl → FC(F)C1(Cl)CCCNC1 + Cl: chlorination of a saturated carbon; -30.4
FC(F)C1CCCNC1 + ClCl → FC(F)C1CCCNC1Cl + Cl: chlorination of a saturated carbon; -30.8
CN1CCCCC1Cl → CN1C=CCCC1 + Cl: loss of hydrogen chloride; 17.8
CN1CCCCC1Cl + O → CN1CCCCC1O + Cl: exchange of chlorine for hydroxyl; 7.2
CN1CCCCC1Cl + ClCl → CN1C(Cl)CCCC1Cl + Cl: chlorination of a saturated carbon; -31.8
CN1CCCCC1Cl + ClCl → CN1CCCCC1(Cl)Cl + Cl: chlorination of a saturated carbon; -26.8
CCOC1CCCCCC(S(=O)(=O)Nc2nnsn2)C1 + ClCl → CCOC1CCC(Cl)CCC(S(=O)(=O)Nc2nnsn2)C1 + Cl: chlorination of a saturated carbon; -30.6
CCOC1CCCCCC(S(=O)(=O)Nc2nnsn2)C1 + ClCl → CCOC1CCCCCC(Cl)(S(=O)(=O)Nc2nnsn2)C1 + Cl: chlorination of a saturated carbon; -24.6
CCOC1CCCCCC(S(=O)(=O)Nc2nnsn2)C1 + C → CC + COC1CCCCCC(S(=O)(=O)Nc2nnsn2)C1: exchange of groups with methane; 6.3
CS(=O)(=O)C=CC=NC(F)(F)F + Cl → CS(=O)(=O)CC(Cl)C=NC(F)(F)F: addition of hydrogen chloride to the C=C bond; -13.4
CS(=O)(=O)C=CC=NC(F)(F)F + BrBr → CS(=O)(=O)C(Br)C(Br)C=NC(F)(F)F: addition of bromine to the C=C bond; -20.5
CS(=O)(=O)C=CC=NC(F)(F)F + ClCl → O=S(=O)(C=CC=NC(F)(F)F)CCl + Cl: chlorination of a saturated carbon; -22.5
CS(=O)(=O)C=CC=NC(F)(F)F + Br → CS(=O)(=O)C(Br)CC=NC(F)(F)F: addition of hydrogen bromide to the C=C bond; -15.4
CS(=O)(=O)C=CC=NC(F)(F)F + C → C=NC(F)(F)F + CC=CS(C)(=O)=O: exchange of groups with methane; 6.9
CS(=O)(=O)C=CC=NC(F)(F)F + O → CS(=O)(=O)CC(O)C=NC(F)(F)F: addition of water to the C=C bond; -13.1
CS(=O)(=O)C=CC=NC(F)(F)F + [H][H] → CS(=O)(=O)C=CCNC(F)(F)F: hydrogenation of the C=N bond; -25.2
CS(=O)(=O)C=CC=NC(F)(F)F + Cl → CS(=O)(=O)C(Cl)CC=NC(F)(F)F: addition of hydrogen chloride to the C=C bond; -13.3
C=CCCCSC + BrBr → CSCCCC(Br)CBr: addition of bromine to the C=C bond; -30.0
C=CCCCSC + Br → CSCCCC(C)Br: addition of hydrogen bromide to the C=C bond; -20.6
C=CCCCSC + Cl → CSCCCCCCl: addition of hydrogen chloride to the C=C bond; -14.4
C=CCCCSC + [H][H] → CCCCCSC: hydrogenation of the C=C bond; -30.0
C=CCCCSC + OO → C=CCCCS(C)=O + O: oxidation of the sulfur atom with hydrogen peroxide; -53.3
C=CCCCSC + C=CC=C → CSCCCC1CC=CCC1: Diels-Alder reaction with 1,3-butadiene; -39.4
C=CCCCSC + O → CSCCCCCO: addition of water to the C=C bond; -8.1
C=CCCCSC + Cl → CSCCCC(C)Cl: addition of hydrogen chloride to the C=C bond; -18.3